Computed conformers (gas phase, atoms numbered as in the SMILES, hydrogens last, machine-learned potential, ±0.4 kJ/mol)

**CC(C)/C=C(\C(=O)O)C1CC1**

conformer: shape, relative energy (kJ/mol)
1: C1-C2-C4-C5 96°; C4-C5-C6-O7 -24°; C5-C6-O8-H20 179°; C4-C5-C9-C10 31°, 0.0
2: C1-C2-C4-C5 100°; C4-C5-C6-O7 152°; C5-C6-O8-H20 -180°; C4-C5-C9-C10 28°, 3.8
3: C1-C2-C4-C5 99°; C4-C5-C6-O7 170°; C5-C6-O8-H20 -179°; C4-C5-C9-C10 -93°, 5.1
4: C1-C2-C4-C5 96°; C4-C5-C6-O7 -22°; C5-C6-O8-H20 180°; C4-C5-C9-C10 -38°, 5.3
5: C1-C2-C4-C5 -139°; C4-C5-C6-O7 158°; C5-C6-O8-H20 -180°; C4-C5-C9-C10 -29°, 7.1

**CC#C[SiH2]OCc1ccco1**

1: C3-Si4-O5-C6 72°; Si4-O5-C6-C7 -50°; O5-C6-C7-C8 106°, 0.0
2: C3-Si4-O5-C6 53°; Si4-O5-C6-C7 -165°; O5-C6-C7-C8 -105°, 5.1
3: C3-Si4-O5-C6 -55°; Si4-O5-C6-C7 106°; O5-C6-C7-C8 -103°, 5.3
4: C3-Si4-O5-C6 58°; Si4-O5-C6-C7 -179°; O5-C6-C7-C8 0°, 5.7
5: C3-Si4-O5-C6 -60°; Si4-O5-C6-C7 -180°; O5-C6-C7-C8 -3°, 5.8

**CCN([C@@H](N)c1conc1C)[C@H](OC)[P@@](C)COC**

1: C1-C2-N3-C4 -97°; C2-N3-C4-N5 -63°; N3-C4-N5-H26 178°; N3-C4-C6-C7 94°; C2-N3-C12-O13 75°, 0.0
2: C1-C2-N3-C4 -144°; C2-N3-C4-N5 -57°; N3-C4-N5-H26 -71°; N3-C4-C6-C7 -132°; C2-N3-C12-O13 -147°, 0.1
3: C1-C2-N3-C4 75°; C2-N3-C4-N5 97°; N3-C4-N5-H26 -50°; N3-C4-C6-C7 47°; C2-N3-C12-O13 -64°, 5.1
4: C1-C2-N3-C4 -49°; C2-N3-C4-N5 -172°; N3-C4-N5-H26 67°; N3-C4-C6-C7 131°; C2-N3-C12-O13 67°, 9.4
5: C1-C2-N3-C4 -76°; C2-N3-C4-N5 159°; N3-C4-N5-H26 -56°; N3-C4-C6-C7 -19°; C2-N3-C12-O13 -91°; hydrogen bond N5-H···O13 2.18 Å, 10.5